## Reaction thermochemistry (calculated, gas phase, 298.15 K, from a machine-learned potential, ±0.9 kcal/mol)

{"reaction": "Cc1ccc2ccc([N+](=O)[O-])nc2c1 + nitric acid, O[N+](=O)[O-] ⇌ Cc1ccc2cc([N+](=O)[O-])c([N+](=O)[O-])nc2c1 + water, O", "type": "nitration of the aromatic ring with nitric acid", "reaction_enthalpy_kcal_per_mol": -20.0, "gibbs_energy_of_reaction_kcal_per_mol": -18.6, "log10_k": 13.7}